Proton affinities of C=Cc1ccnc(Cl)c1 (computed, isolated molecules, 298.15 K, machine-learned potential, ±0.02 eV)

{"ion_formed": "C=Cc1cc[nH+]c(Cl)c1", "atom": "N", "proton_affinity_ev": 9.542}